## Computed effects of one substituent (gas phase, 298.15 K, from a machine-learned potential, ±2 kJ/mol)

### Bond dissociation enthalpy

substituent: molecule; product; bond dissociation enthalpy (kJ/mol)
methylsulfonyl: CS(=O)(=O)C1CN(C(=O)O)CCO1; CS(=O)(=O)C1[CH]N(C(=O)O)CCO1 + [H]; 382.7
chloro: O=C(O)N1CCOC(Cl)C1; O=C(O)N1[CH]C(Cl)OCC1 + [H]; 384.3
nitro: O=C(O)N1CCOC([N+](=O)[O-])C1; O=C(O)N1[CH]C([N+](=O)[O-])OCC1 + [H]; 387.1
methylthio: CSC1CN(C(=O)O)CCO1; CSC1[CH]N(C(=O)O)CCO1 + [H]; 387.6
mercapto: O=C(O)N1CCOC(S)C1; O=C(O)N1[CH]C(S)OCC1 + [H]; 389.1
dimethylamino: CN(C)C1CN(C(=O)O)CCO1; CN(C)C1[CH]N(C(=O)O)CCO1 + [H]; 390.0
fluoro: O=C(O)N1CCOC(F)C1; O=C(O)N1[CH]C(F)OCC1 + [H]; 390.6
tert-butyl: CC(C)(C)C1CN(C(=O)O)CCO1; CC(C)(C)C1[CH]N(C(=O)O)CCO1 + [H]; 392.9
methoxycarbonyl: COC(=O)C1CN(C(=O)O)CCO1; COC(=O)C1[CH]N(C(=O)O)CCO1 + [H]; 393.4
amino: NC1CN(C(=O)O)CCO1; NC1[CH]N(C(=O)O)CCO1 + [H]; 394.5
hydroxymethyl: O=C(O)N1CCOC(CO)C1; O=C(O)N1[CH]C(CO)OCC1 + [H]; 394.6
methoxy: COC1CN(C(=O)O)CCO1; COC1[CH]N(C(=O)O)CCO1 + [H]; 395.3
acetyl: CC(=O)C1CN(C(=O)O)CCO1; CC(=O)C1[CH]N(C(=O)O)CCO1 + [H]; 395.3
acetoxy: CC(=O)OC1CN(C(=O)O)CCO1; CC(=O)OC1[CH]N(C(=O)O)CCO1 + [H]; 395.5
H: O=C(O)N1CCOCC1; O=C(O)N1[CH]COCC1 + [H]; 395.6
formyl: O=CC1CN(C(=O)O)CCO1; O=CC1[CH]N(C(=O)O)CCO1 + [H]; 395.7
cyclopropyl: O=C(O)N1CCOC(C2CC2)C1; O=C(O)N1[CH]C(C2CC2)OCC1 + [H]; 395.9
cyano: N#CC1CN(C(=O)O)CCO1; N#CC1[CH]N(C(=O)O)CCO1 + [H]; 396.0
methyl: CC1CN(C(=O)O)CCO1; CC1[CH]N(C(=O)O)CCO1 + [H]; 396.3
aminomethyl: NCC1CN(C(=O)O)CCO1; NCC1[CH]N(C(=O)O)CCO1 + [H]; 396.5
carbamoyl: NC(=O)C1CN(C(=O)O)CCO1; NC(=O)C1[CH]N(C(=O)O)CCO1 + [H]; 396.9
carboxy: O=C(O)C1CN(C(=O)O)CCO1; O=C(O)C1[CH]N(C(=O)O)CCO1 + [H]; 397.1
ethyl: CCC1CN(C(=O)O)CCO1; CCC1[CH]N(C(=O)O)CCO1 + [H]; 397.3
isopropyl: CC(C)C1CN(C(=O)O)CCO1; CC(C)C1[CH]N(C(=O)O)CCO1 + [H]; 397.5
vinyl: C=CC1CN(C(=O)O)CCO1; C=CC1[CH]N(C(=O)O)CCO1 + [H]; 397.5
benzyl: O=C(O)N1CCOC(Cc2ccccc2)C1; O=C(O)N1[CH]C(Cc2ccccc2)OCC1 + [H]; 397.7
acetamido: CC(=O)NC1CN(C(=O)O)CCO1; CC(=O)NC1[CH]N(C(=O)O)CCO1 + [H]; 398.1
phenyl: O=C(O)N1CCOC(c2ccccc2)C1; O=C(O)N1[CH]C(c2ccccc2)OCC1 + [H]; 398.2
hydroxy: O=C(O)N1CCOC(O)C1; O=C(O)N1[CH]C(O)OCC1 + [H]; 398.4
trifluoromethyl: O=C(O)N1CCOC(C(F)(F)F)C1; O=C(O)N1[CH]C(C(F)(F)F)OCC1 + [H]; 399.0
ethynyl: C#CC1CN(C(=O)O)CCO1; C#CC1[CH]N(C(=O)O)CCO1 + [H]; 399.7

aminomethyl: COc1cccc(NC(=O)CCN)c1; COc1[c]ccc(NC(=O)CCN)c1 + [H]; 473.2
acetamido: COc1cccc(NC(=O)CNC(C)=O)c1; COc1[c]ccc(NC(=O)CNC(C)=O)c1 + [H]; 476.8
acetoxy: COc1cccc(NC(=O)COC(C)=O)c1; COc1[c]ccc(NC(=O)COC(C)=O)c1 + [H]; 476.8
methylsulfonyl: COc1cccc(NC(=O)CS(C)(=O)=O)c1; COc1[c]ccc(NC(=O)CS(C)(=O)=O)c1 + [H]; 477.0
carbamoyl: COc1cccc(NC(=O)CC(N)=O)c1; COc1[c]ccc(NC(=O)CC(N)=O)c1 + [H]; 477.0
formyl: COc1cccc(NC(=O)CC=O)c1; COc1[c]ccc(NC(=O)CC=O)c1 + [H]; 477.0
acetyl: COc1cccc(NC(=O)CC(C)=O)c1; COc1[c]ccc(NC(=O)CC(C)=O)c1 + [H]; 477.1
methoxycarbonyl: COC(=O)CC(=O)Nc1cccc(OC)c1; COC(=O)CC(=O)Nc1cc[c]c(OC)c1 + [H]; 477.1
carboxy: COc1cccc(NC(=O)CC(=O)O)c1; COc1[c]ccc(NC(=O)CC(=O)O)c1 + [H]; 477.2
nitro: COc1cccc(NC(=O)C[N+](=O)[O-])c1; COc1[c]ccc(NC(=O)C[N+](=O)[O-])c1 + [H]; 477.2
cyano: COc1cccc(NC(=O)CC#N)c1; COc1[c]ccc(NC(=O)CC#N)c1 + [H]; 477.2
methoxy: COCC(=O)Nc1cccc(OC)c1; COCC(=O)Nc1cc[c]c(OC)c1 + [H]; 477.4
amino: COc1cccc(NC(=O)CN)c1; COc1[c]ccc(NC(=O)CN)c1 + [H]; 477.4
ethynyl: C#CCC(=O)Nc1cccc(OC)c1; C#CCC(=O)Nc1cc[c]c(OC)c1 + [H]; 477.4
chloro: COc1cccc(NC(=O)CCl)c1; COc1[c]ccc(NC(=O)CCl)c1 + [H]; 477.4
fluoro: COc1cccc(NC(=O)CF)c1; COc1[c]ccc(NC(=O)CF)c1 + [H]; 477.5
hydroxymethyl: COc1cccc(NC(=O)CCO)c1; COc1[c]ccc(NC(=O)CCO)c1 + [H]; 477.5
mercapto: COc1cccc(NC(=O)CS)c1; COc1[c]ccc(NC(=O)CS)c1 + [H]; 477.5
phenyl: COc1cccc(NC(=O)Cc2ccccc2)c1; COc1[c]ccc(NC(=O)Cc2ccccc2)c1 + [H]; 477.5
vinyl: C=CCC(=O)Nc1cccc(OC)c1; C=CCC(=O)Nc1cc[c]c(OC)c1 + [H]; 477.5
dimethylamino: COc1cccc(NC(=O)CN(C)C)c1; COc1[c]ccc(NC(=O)CN(C)C)c1 + [H]; 477.5
hydroxy: COc1cccc(NC(=O)CO)c1; COc1[c]ccc(NC(=O)CO)c1 + [H]; 477.5
methylthio: COc1cccc(NC(=O)CSC)c1; COc1[c]ccc(NC(=O)CSC)c1 + [H]; 477.5
trifluoromethyl: COc1cccc(NC(=O)CC(F)(F)F)c1; COc1[c]ccc(NC(=O)CC(F)(F)F)c1 + [H]; 477.5
bromo: COc1cccc(NC(=O)CBr)c1; COc1[c]ccc(NC(=O)CBr)c1 + [H]; 477.6
H: COc1cccc(NC(C)=O)c1; COc1[c]ccc(NC(C)=O)c1 + [H]; 477.6
methyl: CCC(=O)Nc1cccc(OC)c1; CCC(=O)Nc1cc[c]c(OC)c1 + [H]; 477.6
tert-butyl: COc1cccc(NC(=O)CC(C)(C)C)c1; COc1[c]ccc(NC(=O)CC(C)(C)C)c1 + [H]; 477.7
isopropyl: COc1cccc(NC(=O)CC(C)C)c1; COc1[c]ccc(NC(=O)CC(C)C)c1 + [H]; 477.7
cyclopropyl: COc1cccc(NC(=O)CC2CC2)c1; COc1[c]ccc(NC(=O)CC2CC2)c1 + [H]; 477.9
ethyl: CCCC(=O)Nc1cccc(OC)c1; CCCC(=O)Nc1cc[c]c(OC)c1 + [H]; 479.4

### Imine formation with methylamine with CN

substituent: molecule; product; reaction enthalpy (kJ/mol)
nitro: O=CCC(=O)[N+](=O)[O-]; CN=CCC(=O)[N+](=O)[O-] + O; -33.2
bromo: O=CCC(=O)Br; CN=CCC(=O)Br + O; -30.7
chloro: O=CCC(=O)Cl; CN=CCC(=O)Cl + O; -30.3
trifluoromethoxy: O=CCC(=O)OC(F)(F)F; CN=CCC(=O)OC(F)(F)F + O; -30.2
fluoro: O=CCC(=O)F; CN=CCC(=O)F + O; -29.8
methylsulfonyl: CS(=O)(=O)C(=O)CC=O; CN=CCC(=O)S(C)(=O)=O + O; -29.7
acetamido: CC(=O)NC(=O)CC=O; CN=CCC(=O)NC(C)=O + O; -29.1
H: O=CCC=O; CN=CCC=O + O; -27.6
hydroxy: O=CCC(=O)O; CN=CCC(=O)O + O; -27.0
mercapto: O=CCC(=O)S; CN=CCC(=O)S + O; -26.5
phenoxy: O=CCC(=O)Oc1ccccc1; CN=CCC(=O)Oc1ccccc1 + O; -26.4
methoxy: COC(=O)CC=O; CN=CCC(=O)OC + O; -26.1
amino: NC(=O)CC=O; CN=CCC(N)=O + O; -25.5
acetoxy: CC(=O)OC(=O)CC=O; CN=CCC(=O)OC(C)=O + O; -25.3
dimethylamino: CN(C)C(=O)CC=O; CN=CCC(=O)N(C)C + O; -24.7
methylthio: CSC(=O)CC=O; CN=CCC(=O)SC + O; -24.5
methylsulfinyl: CS(=O)C(=O)CC=O; CN=CCC(=O)S(C)=O + O; -23.7